## Bonds broken and formed (calculated, isolated molecules, 298.15 K, bond dissociation enthalpies in kJ/mol, from a machine-learned potential, ±3 kJ/mol)

COC(=O)c1nc(Cl)cc(CN)n1 + OO -> COO + NCc1cc(Cl)nc(C(=O)O)n1: ΔH -20 kJ/mol
  broken: O-C in COC(=O)c1nc(Cl)cc(CN)n1 414, O-O in OO 210
  formed: O-O in COO 184, C-O in NCc1cc(Cl)nc(C(=O)O)n1 460